Reaction energies (calculated, isolated molecules, 298.15 K, ±0.7 kcal/mol)

| reaction | heat of reaction (kcal/mol) | Gibbs energy of reaction (kcal/mol) |
| --- | --- | --- |
| CCC(N)n1cnnc1NC + ClCl -> CCC(N)(Cl)n1cnnc1NC + Cl | -31.5 | -30.4 |
| CCC(N)n1cnnc1NC + ClCl -> CCC(N)n1c(Cl)nnc1NC + Cl | -27.6 | -27.0 |
| COCCN(C)C(C)=O + C -> CC(=O)N(C)C + CCOC | 5.0 | 2.2 |
| COCCN(C)C(C)=O + O -> CC(=O)O + CNCCOC | 5.3 | 3.7 |
| Cc1ccc(CC=C=O)cc1 + ClCl -> Cc1ccc(CC=C=O)c(Cl)c1 + Cl | -30.0 | -29.0 |
| Cc1ccc(CC=C=O)cc1 + ClCl -> Cc1ccc(C(Cl)C=C=O)cc1 + Cl | -29.5 | -28.8 |
| NCC1CCC1C(N)=O + O -> N + NCC1CCC1C(=O)O | 1.4 | 2.0 |
| NCC1CCC1C(N)=O + [H][H] -> NCCCCCC(N)=O | -28.8 | -20.6 |